# Calculated vibrations (gas phase, harmonic)

## CC(=O)C[C@@H](C#N)CC(C)C, C9H15NO

Harmonic vibrations (cm^-1): 34, 43, 52, 89, 104, 126, 160, 221, 237, 239, 256, 267, 359, 382, 430, 438, 477, 549, 566, 652, 780, 813, 841, 870, 933, 940, 968, 977, 989, 1037, 1087, 1103, 1144, 1176, 1196, 1207, 1225, 1253, 1288, 1342, 1370, 1382, 1389, 1401, 1405, 1411, 1426, 1460, 1473, 1485, 1486, 1495, 1503, 1512, 1520, 1781, 2288, 3017, 3027, 3027, 3034, 3036, 3044, 3065, 3082, 3095, 3100, 3105, 3114, 3116, 3118, 3168
Zero-point energy: 6.124 eV
Entropy at 298.15 K (vibrations below 60 cm^-1 counted as 60): 480.0 J/(mol K)
Rotational constants (GHz): 2.029, 0.523, 0.497

## CN(c1ccon1)[C@@H]1C[C@@H]2CCCC[C@@]23CCCC[C@@H]3N1, C17H27N3O

Harmonic vibrations (cm^-1): 41, 43, 73, 119, 126, 142, 158, 190, 196, 210, 234, 256, 271, 306, 308, 338, 347, 363, 391, 416, 436, 452, 469, 482, 508, 519, 545, 568, 588, 622, 636, 682, 700, 729, 803, 808, 813, 850, 852, 858, 870, 890, 894, 908, 917, 931, 935, 942, 956, 973, 993, 1002, 1015, 1028, 1044, 1052, 1064, 1069, 1086, 1094, 1114, 1129, 1136, 1153, 1154, 1158, 1165, 1180, 1192, 1203, 1210, 1230, 1233, 1256, 1269, 1281, 1292, 1296, 1307, 1314, 1329, 1348, 1351, 1355, 1370, 1375, 1377, 1378, 1384, 1389, 1395, 1398, 1406, 1414, 1426, 1456, 1458, 1472, 1484, 1485, 1490, 1494, 1495, 1497, 1503, 1510, 1511, 1512, 1521, 1541, 1621, 2871, 2938, 2986, 3010, 3010, 3019, 3027, 3028, 3029, 3032, 3034, 3040, 3053, 3066, 3071, 3073, 3076, 3080, 3084, 3093, 3097, 3103, 3103, 3152, 3266, 3306, 3494
Zero-point energy: 11.733 eV
Entropy at 298.15 K (vibrations below 60 cm^-1 counted as 60): 557.0 J/(mol K)
Rotational constants (GHz): 0.531, 0.213, 0.194